Conformers of Cc1cncc(N[C@@H](CN[C@@H]2CCNC2)[C@@H]2CCCS2)c1, calculated (gas phase, atoms numbered as in the SMILES, hydrogens last, ±0.1 kcal/mol):

conformer: shape | energy above the lowest (kcal/mol)
- 1: C5-C6-N7-C8 141°; C6-N7-C8-C9 128°; N7-C8-C9-N10 -59°; C8-C9-N10-C11 177°; C9-N10-C11-C12 -68° | 0.00
- 2: C5-C6-N7-C8 147°; C6-N7-C8-C9 135°; N7-C8-C9-N10 -176°; C8-C9-N10-C11 -172°; C9-N10-C11-C12 -175° | 1.56
- 3: C5-C6-N7-C8 164°; C6-N7-C8-C9 89°; N7-C8-C9-N10 64°; C8-C9-N10-C11 -176°; C9-N10-C11-C12 -80° | 1.65
- 4: C5-C6-N7-C8 31°; C6-N7-C8-C9 115°; N7-C8-C9-N10 42°; C8-C9-N10-C11 -172°; C9-N10-C11-C12 -168°; hydrogen bond N7-H···N10 2.19 Å | 2.84
- 5: C5-C6-N7-C8 154°; C6-N7-C8-C9 168°; N7-C8-C9-N10 -70°; C8-C9-N10-C11 178°; C9-N10-C11-C12 -61° | 3.73